## Tautomers, calculated (isolated molecules, 298.15 K, ±1.4 to 3 kJ/mol)

| tautomer A | tautomer B | ΔH (A to B) (kJ/mol) | ΔG (A to B) (kJ/mol) | B at equilibrium (%) |
| --- | --- | --- | --- | --- |
| C=C(O)Oc1cc2cccc(C(=O)O)c2[nH]1 | CC(=O)Oc1cc2cccc(C(=O)O)c2[nH]1 | -107.5 | -109.9 | >99 |
| C=C(O)OC1=CC2=CC=CC(C(=O)O)C2=N1 | CC(=O)Oc1cc2cccc(C(=O)O)c2[nH]1 | -261.2 | -262.5 | >99 |
| CC(=O)OC1=CC2=CC=CC(C(=O)O)C2=N1 | CC(=O)Oc1cc2cccc(C(=O)O)c2[nH]1 | -152.8 | -152.2 | >99 |
| C=C(O)Oc1cscc1C(F)(F)F | CC(=O)Oc1cscc1C(F)(F)F | -111.5 | -112.9 | >99 |
| OC(O)=C1CN(Br)CCO1 | O=C(O)C1CN(Br)CCO1 | -96.7 | -93.5 | >99 |
| CC=c1ccc2c(c1)NCC=2O | CCc1ccc2c(O)c[nH]c2c1 | -107.1 | -109.7 | >99 |
| CCc1ccc2c(c1)=NCC=2O | CCc1ccc2c(O)c[nH]c2c1 | -83.5 | -88.2 | >99 |
| CCc1ccc2c(c1)NCC2=O | CCc1ccc2c(O)c[nH]c2c1 | 17.1 | 12.2 | <1 |
| OC(O)=CC=CCl | O=C(O)CC=CCl | -80.4 | -80.8 | >99 |
| CC(C)(C)CC(=O)C=C(O)N=[N+]=[N-] | CC(C)(C)CC(=O)CC(=O)N=[N+]=[N-] | -6.2 | -9.9 | 98 |
| CC(C)(C)C=C(O)C=C(O)N=[N+]=[N-] | CC(C)(C)CC(=O)CC(=O)N=[N+]=[N-] | -97.5 | -98.9 | >99 |
| CC(C)(C)CC(O)=CC(=O)N=[N+]=[N-] | CC(C)(C)CC(=O)CC(=O)N=[N+]=[N-] | 17.5 | 14.0 | <1 |
| CC(C)(C)C=C(O)CC(=O)N=[N+]=[N-] | CC(C)(C)CC(=O)CC(=O)N=[N+]=[N-] | -37.6 | -38.9 | >99 |
| CC=C1NC=CC=C1C#N | CCc1ncccc1C#N | -82.9 | -81.1 | >99 |
| CC(O)=NC(C)(C)CC(C)(C)C | CC(=O)NC(C)(C)CC(C)(C)C | -65.5 | -68.4 | >99 |
| C=C(O)NC(C)(C)CC(C)(C)C | CC(=O)NC(C)(C)CC(C)(C)C | -111.7 | -112.5 | >99 |
| COC(O)=CC=CC=C(O)O | COC(=O)CC=CCC(=O)O | -168.7 | -168.5 | >99 |
| COC(=O)CC=CC=C(O)O | COC(=O)CC=CCC(=O)O | -79.7 | -84.4 | >99 |
| COC(O)=CC=CCC(=O)O | COC(=O)CC=CCC(=O)O | -83.1 | -84.8 | >99 |
| C#CCC(C)C=C(N)O | C#CCC(C)CC(N)=O | -97.8 | -98.3 | >99 |
| C#CCC(C)CC(=N)O | C#CCC(C)CC(N)=O | -51.8 | -51.7 | >99 |
| C=C(O)N=Cc1ccc(Cl)cc1 | CC(=O)N=Cc1ccc(Cl)cc1 | -60.0 | -63.0 | >99 |
| N=C(O)N1CCCO1 | NC(=O)N1CCCO1 | -70.1 | -70.4 | >99 |